# Bond lengths and angles of O=C(O)Cc1cccnc1-c1ccc(Cl)cc1, calculated (gas phase, atoms numbered as in the SMILES, hydrogens last)

| bond | length (Å) |
| --- | --- |
| O1=C2 | 1.202 |
| C2-O3 | 1.348 |
| C2-C4 | 1.508 |
| C4-C5 | 1.502 |
| C5:C6 | 1.392 |
| C6:C7 | 1.384 |
| C7:C8 | 1.389 |
| C8:N9 | 1.331 |
| N9:C10 | 1.341 |
| C10-C11 | 1.484 |
| C11:C12 | 1.395 |
| C12:C13 | 1.388 |
| C13:C14 | 1.389 |
| C14-Cl15 | 1.731 |
| C14:C16 | 1.387 |
| C16:C17 | 1.390 |
| C10:C5 | 1.402 |
| C17:C11 | 1.395 |

| angle | value (degrees) |
| --- | --- |
| O1-C2-O3 | 122.8 |
| O1-C2-C4 | 126.4 |
| O3-C2-C4 | 110.7 |
| C2-C4-C5 | 114.0 |
| C4-C5-C6 | 119.2 |
| C4-C5-C10 | 123.1 |
| C6-C5-C10 | 117.6 |
| C5-C6-C7 | 120.0 |
| C6-C7-C8 | 117.9 |
| C7-C8-N9 | 123.4 |
| C8-N9-C10 | 118.4 |
| N9-C10-C11 | 115.0 |
| N9-C10-C5 | 122.6 |
| C11-C10-C5 | 122.4 |